# Bond lengths and angles (computed, isolated molecules, atoms numbered as in the SMILES, hydrogens last)

## NC1CCCNCCC1

| bond | length (Å) |
| --- | --- |
| N1-C2 | 1.465 |
| C2-C3 | 1.527 |
| C3-C4 | 1.532 |
| C4-C5 | 1.530 |
| C5-N6 | 1.453 |
| N6-C7 | 1.453 |
| C7-C8 | 1.530 |
| C8-C9 | 1.532 |
| C9-C2 | 1.527 |
| N1-H10 | 1.012 |
| N1-H11 | 1.012 |
| C2-H12 | 1.102 |
| C3-H13 | 1.093 |
| C3-H14 | 1.091 |
| C4-H15 | 1.091 |
| C4-H16 | 1.090 |
| C5-H17 | 1.091 |
| C5-H18 | 1.101 |
| N6-H19 | 1.009 |
| C7-H20 | 1.101 |
| C7-H21 | 1.091 |
| C8-H22 | 1.091 |
| C8-H23 | 1.090 |
| C9-H24 | 1.091 |
| C9-H25 | 1.093 |

| angle | value (degrees) |
| --- | --- |
| N1-C2-C3 | 107.4 |
| N1-C2-C9 | 107.4 |
| C3-C2-C9 | 116.2 |
| C2-C3-C4 | 115.2 |
| C3-C4-C5 | 113.9 |
| C4-C5-N6 | 113.5 |
| C5-N6-C7 | 116.1 |
| N6-C7-C8 | 113.5 |
| C7-C8-C9 | 113.8 |
| C8-C9-C2 | 115.2 |

## N[C@@H]1CCCNCC[C@H]1Oc1cccc(O)c1

| bond | length (Å) |
| --- | --- |
| N1-C2 | 1.459 |
| C2-C3 | 1.545 |
| C3-C4 | 1.529 |
| C4-C5 | 1.524 |
| C5-N6 | 1.467 |
| N6-C7 | 1.460 |
| C7-C8 | 1.518 |
| C8-C9 | 1.519 |
| C9-O10 | 1.435 |
| O10-C11 | 1.360 |
| C11:C12 | 1.399 |
| C12:C13 | 1.383 |
| C13:C14 | 1.394 |
| C14:C15 | 1.387 |
| C15-O16 | 1.366 |
| C15:C17 | 1.394 |
| C9-C2 | 1.543 |
| C17:C11 | 1.392 |
| N1-H18 | 1.015 |
| N1-H19 | 1.012 |
| C2-H20 | 1.091 |
| C3-H21 | 1.093 |
| C3-H22 | 1.093 |
| C4-H23 | 1.093 |
| C4-H24 | 1.093 |
| C5-H25 | 1.091 |
| C5-H26 | 1.096 |
| N6-H27 | 1.009 |
| C7-H28 | 1.092 |
| C7-H29 | 1.099 |
| C8-H30 | 1.090 |
| C8-H31 | 1.091 |
| C9-H32 | 1.093 |
| C12-H33 | 1.080 |
| C13-H34 | 1.081 |
| C14-H35 | 1.082 |
| O16-H36 | 0.959 |
| C17-H37 | 1.080 |

| angle | value (degrees) |
| --- | --- |
| N1-C2-C3 | 116.3 |
| N1-C2-C9 | 109.2 |
| C3-C2-C9 | 114.8 |
| C2-C3-C4 | 117.9 |
| C3-C4-C5 | 117.8 |
| C4-C5-N6 | 112.4 |
| C5-N6-C7 | 114.4 |
| N6-C7-C8 | 113.1 |
| C7-C8-C9 | 115.7 |
| C8-C9-O10 | 103.5 |
| C8-C9-C2 | 118.3 |
| O10-C9-C2 | 109.1 |
| C9-O10-C11 | 118.3 |
| O10-C11-C12 | 115.3 |

## N[C@@H]1CCCOC1

| bond | length (Å) |
| --- | --- |
| N1-C2 | 1.457 |
| C2-C3 | 1.520 |
| C3-C4 | 1.525 |
| C4-C5 | 1.518 |
| C5-O6 | 1.417 |
| O6-C7 | 1.414 |
| C7-C2 | 1.526 |
| N1-H8 | 1.013 |
| N1-H9 | 1.012 |
| C2-H10 | 1.093 |
| C3-H11 | 1.089 |
| C3-H12 | 1.096 |
| C4-H13 | 1.092 |
| C4-H14 | 1.091 |
| C5-H15 | 1.088 |
| C5-H16 | 1.099 |
| C7-H17 | 1.101 |
| C7-H18 | 1.090 |

| angle | value (degrees) |
| --- | --- |
| N1-C2-C3 | 110.0 |
| N1-C2-C7 | 113.3 |
| C3-C2-C7 | 109.1 |
| C2-C3-C4 | 110.4 |
| C3-C4-C5 | 110.2 |
| C4-C5-O6 | 111.4 |
| C5-O6-C7 | 111.1 |
| O6-C7-C2 | 112.4 |